Isomers, calculated (isolated molecules, 298.15 K, machine-learned potential, ±1.1 kJ/mol)

C12H12SSi:

isomer: relative enthalpy (kJ/mol)
- [SiH3]/C=C\c1cccc(-c2cccs2)c1: 7.2
- [SiH3]/C=C/c1cccc(-c2cccs2)c1: 0.0

C13H22NOP:

- CP(C)/C=C/[C@@H]1C[C@H]2CCC[C@]2(/C=N\O)C1: 50.3
- CP(C)/C=C/[C@@H]1C[C@H]2CCC[C@]2(/C=N/O)C1: 47.1
- CP(C)/C=C/[C@@H]1C[C@H]2CCC[C@@]2(/C=N\O)C1: 6.8
- CP(C)/C=C/[C@@H]1C[C@H]2CCC[C@@]2(/C=N/O)C1: 0.0

C9H19N3O3S2:

- NN[C@@H]1CCSCC[C@@H]2[C@H]1OC[C@@H]2S(N)(=O)=O: 22.0
- NN[C@@H]1CCSCC[C@H]2[C@@H]1OC[C@@H]2S(N)(=O)=O: 18.0
- NN[C@@H]1CCSCC[C@@H]2[C@@H]1OC[C@@H]2S(N)(=O)=O: 13.1
- NN[C@@H]1CCSCC[C@@H]2[C@@H]1OC[C@H]2S(N)(=O)=O: 0.0

C8H17NO:

- CN[C@@H]1CCC[C@H](OC)C1: 0.3
- CN[C@@H]1CCC[C@@H](OC)C1: 0.0

C15H26OS:

- C1CC[C@@H](C[C@@H]2C[C@H]3CSCC[C@H]3C2)COC1: 12.1
- C1CC[C@@H](C[C@@H]2C[C@H]3CCSC[C@H]3C2)COC1: 2.7
- C1CC[C@@H](C[C@H]2C[C@@H]3CCSC[C@H]3C2)COC1: 1.4
- C1CC[C@@H](C[C@@H]2C[C@H]3CCSC[C@@H]3C2)COC1: 0.0

C3H8ClOP:

- OCC[P@@H]CCl: 184.4
- CP(C)[C@@H](O)Cl: 145.3
- CP(C)(=O)CCl: 0.0

C19H24N2O:

- O=C(C[C@@H]1C[C@@H]1/C=C/c1ccccc1)[C@H]1CN[C@@H]2CCN[C@@H]12: 18.1
- O=C(C[C@@H]1C[C@@H]1/C=C\c1ccccc1)[C@@H]1CN[C@@H]2CCN[C@H]21: 13.3
- O=C(C[C@@H]1C[C@@H]1/C=C/c1ccccc1)[C@@H]1CN[C@H]2CCN[C@@H]21: 6.3
- O=C(C[C@@H]1C[C@@H]1/C=C/c1ccccc1)[C@@H]1CN[C@@H]2CCN[C@H]21: 0.0

C11H18N2OS2:

- CS[C@@H]1C[C@@H](S)CCC[C@@](C#N)(/C=N\O)C1: 10.7
- CS[C@@H]1C[C@@H](S)CCC[C@](C#N)(/C=N\O)C1: 2.8
- CS[C@@H]1C[C@@H](S)CCC[C@@](C#N)(/C=N/O)C1: 0.0
- CS[C@@H]1C[C@@H](S)CCC[C@](C#N)(/C=N/O)C1: 0.0